# Computed conformers (gas phase, atoms numbered as in the SMILES, hydrogens last, machine-learned potential, ±0.1 kcal/mol)

## CC(C)(C)[C@H]1OCCNC[C@H]1CC1(OC(F)(F)F)CCCC1

conformer	shape	relative energy (kcal/mol)
1	C1-C2-C5-O6 -57°; C10-C11-C12-C13 -94°; C11-C12-C13-O14 -59°; C12-C13-O14-C15 170°; C13-O14-C15-F16 -67°	0.00
2	C1-C2-C5-O6 63°; C10-C11-C12-C13 -92°; C11-C12-C13-O14 -65°; C12-C13-O14-C15 150°; C13-O14-C15-F16 -67°	0.38
3	C1-C2-C5-O6 64°; C10-C11-C12-C13 -86°; C11-C12-C13-O14 62°; C12-C13-O14-C15 -169°; C13-O14-C15-F16 -54°	1.74
4	C1-C2-C5-O6 -64°; C10-C11-C12-C13 -58°; C11-C12-C13-O14 88°; C12-C13-O14-C15 -156°; C13-O14-C15-F16 -172°	1.85
5	C1-C2-C5-O6 170°; C10-C11-C12-C13 -69°; C11-C12-C13-O14 -164°; C12-C13-O14-C15 -49°; C13-O14-C15-F16 -159°	2.13

## CC(C)(C)[C@H]1OCCNC[C@@H]1CC1(OC(F)(F)F)CCCC1

conformer	shape	relative energy (kcal/mol)
1	C1-C2-C5-O6 174°; C10-C11-C12-C13 151°; C11-C12-C13-O14 59°; C12-C13-O14-C15 84°; C13-O14-C15-F16 -43°	0.00
2	C1-C2-C5-O6 171°; C10-C11-C12-C13 156°; C11-C12-C13-O14 -40°; C12-C13-O14-C15 -77°; C13-O14-C15-F16 162°	0.13
3	C1-C2-C5-O6 -59°; C10-C11-C12-C13 68°; C11-C12-C13-O14 -74°; C12-C13-O14-C15 168°; C13-O14-C15-F16 -67°	0.41

## CC(C)(C)[C@H]1OCO[C@@H]2CCCN[C@@H]21

conformer	shape	relative energy (kcal/mol)
1	C1-C2-C5-O6 62°	0.00
2	C1-C2-C5-O6 180°	1.41
3	C1-C2-C5-O6 -176°	4.30
4	C1-C2-C5-O6 -68°	6.10

## CC(C)(C)[C@H]1OO[C@]23CCC[C@@H]2CN[C@H](/C=N/O)[C@H]13

conformer	shape	relative energy (kcal/mol)
1	C1-C2-C5-O6 -59°; N14-C15-C16-N17 131°; C16-N17-O18-H42 179°	0.00
2	C1-C2-C5-O6 179°; N14-C15-C16-N17 3°; C16-N17-O18-H42 179°	0.36
3	C1-C2-C5-O6 175°; N14-C15-C16-N17 104°; C16-N17-O18-H42 -179°; O7 on C8 axial; C9 on C8 equatorial; C11 on C12 equatorial; C16 on C15 axial; C5 on C19 equatorial	1.43

## CC(C)(C)[C@H]1OO[C@]23CCC[C@@H]2CN[C@H](/C=N/O)[C@@H]13

conformer	shape	relative energy (kcal/mol)
1	C1-C2-C5-O6 40°; N14-C15-C16-N17 112°; C16-N17-O18-H42 179°	0.00
2	C1-C2-C5-O6 52°; N14-C15-C16-N17 103°; C16-N17-O18-H42 -180°	1.48
3	C1-C2-C5-O6 -67°; N14-C15-C16-N17 -18°; C16-N17-O18-H42 -179°; hydrogen bond N14-H···N17 2.10 Å	2.20
4	C1-C2-C5-O6 169°; N14-C15-C16-N17 -90°; C16-N17-O18-H42 180°	2.59

## CC(C)(C)[C@H]1OO[C@@]23CCC[C@H]2CN[C@H](/C=N\O)[C@@H]13

conformer	shape	relative energy (kcal/mol)
1	C1-C2-C5-O6 63°; N14-C15-C16-N17 -65°; C16-N17-O18-H42 179°; O7 on C8 axial; C9 on C8 equatorial; C11 on C12 equatorial; C16 on C15 equatorial; C5 on C19 equatorial; hydrogen bond N14-H···O18 2.23 Å	0.00
2	C1-C2-C5-O6 180°; N14-C15-C16-N17 -50°; C16-N17-O18-H42 24°; O7 on C8 axial; C9 on C8 equatorial; C11 on C12 equatorial; C16 on C15 equatorial; C5 on C19 equatorial; hydrogen bond O18-H···N14 1.82 Å	0.40